Tautomeric equilibria, calculated (isolated molecules, 298.15 K, ±0.3 to 0.9 kcal/mol)

tautomer A: tautomer B | ΔH (A to B) (kcal/mol) | ΔG (A to B) (kcal/mol) | B at equilibrium (%)
CC(O)=NCNC(O)=NCC(F)(F)F: CC(=O)NCNC(=O)NCC(F)(F)F | -32.1 | -32.7 | >99
C=C(O)NCN=C(O)NCC(F)(F)F: CC(=O)NCNC(=O)NCC(F)(F)F | -42.3 | -44.0 | >99
CC(O)=NCN=C(O)NCC(F)(F)F: CC(=O)NCNC(=O)NCC(F)(F)F | -27.8 | -29.4 | >99
CC(=O)NCNC(O)=NCC(F)(F)F: CC(=O)NCNC(=O)NCC(F)(F)F | -17.2 | -17.3 | >99
NS(=O)(=O)C(S)=C(O)N(C=CF)c1nncn1C(F)(F)F: NS(=O)(=O)C(S)C(=O)N(C=CF)c1nncn1C(F)(F)F | -16.8 | -16.5 | >99
NS(=O)(=O)C(=S)C(O)N(C=CF)c1nncn1C(F)(F)F: NS(=O)(=O)C(S)C(=O)N(C=CF)c1nncn1C(F)(F)F | -24.7 | -24.8 | >99
CN=c1[nH]cno1: CNc1ncno1 | -13.4 | -12.9 | >99
CN=c1nc[nH]o1: CNc1ncno1 | -25.3 | -25.3 | >99
CS(=O)C1=CCNN1: CS(=O)C1=NNCC1 | -13.7 | -13.7 | >99